# Conformers of C[S@@](=O)[C@@H](C#N)C[SiH3] (calculated, isolated molecules, atoms numbered as in the SMILES, hydrogens last, from a machine-learned potential, ±0.1 kcal/mol)

| conformer | shape | relative energy (kcal/mol) |
| --- | --- | --- |
| 1 | C1-S2-C4-C5 65°; S2-C4-C7-Si8 170° | 0.00 |
| 2 | C1-S2-C4-C5 63°; S2-C4-C7-Si8 62° | 0.52 |
| 3 | C1-S2-C4-C5 68°; S2-C4-C7-Si8 -66° | 1.07 |
| 4 | C1-S2-C4-C5 -53°; S2-C4-C7-Si8 51° | 2.46 |
| 5 | C1-S2-C4-C5 160°; S2-C4-C7-Si8 -175° | 2.92 |